Computed positions (Å) and forces (eV/Å, ±0.009), distorted molecules. Atoms in the order of the SMILES, hydrogens last

FC(F)(F)[C@H]1C=C[C@H](c2ccco2)C=C1

Energy above the relaxed shape: 1.913 eV

atom x y z Fx Fy Fz
F1 0.589 -0.401 4.358 1.189 0.672 -1.687
C2 1.401 -0.165 3.211 0.739 -3.098 2.942
F3 2.614 -0.831 3.523 -1.867 0.148 -0.781
F4 1.775 1.064 3.206 -0.682 1.464 -0.490
C5 0.671 -0.757 2.005 2.294 3.861 -1.579
C6 -0.595 0.049 1.824 2.451 -2.364 0.497
C7 -0.897 0.741 0.789 0.536 1.250 -3.867
C8 0.007 0.907 -0.499 0.492 -1.010 3.736
C9 -0.622 0.406 -1.681 -2.367 -1.658 -2.860
C10 -1.038 0.986 -2.864 1.822 2.911 1.794
C11 -1.600 0.018 -3.684 -0.701 -1.192 0.485
C12 -1.648 -1.135 -2.991 2.414 2.296 2.783
O13 -0.989 -0.959 -1.714 -0.643 1.322 -1.781
C14 1.293 0.067 -0.250 -0.070 5.445 -6.916
C15 1.658 -0.525 0.777 -1.557 -3.221 6.568
H16 0.553 -1.774 2.203 -0.456 -1.587 0.293
H17 -1.259 -0.096 2.577 -2.040 -0.062 2.144
H18 -1.853 1.187 0.712 -0.822 0.548 0.004
H19 0.178 1.995 -0.570 0.424 -0.551 -0.313
H20 -0.869 2.099 -3.046 -0.363 -1.851 -0.001
H21 -2.031 0.121 -4.623 -0.490 0.355 -1.423
H22 -1.925 -2.096 -3.171 -0.795 -2.316 -0.520
H23 2.070 0.274 -1.076 -1.222 -0.658 1.160
H24 2.577 -0.969 0.954 1.711 -0.701 -0.186

C=C[C@@H](O/C=C\Cl)[C@H]1CO1

Energy above the relaxed shape: 3.526 eV

atom x y z Fx Fy Fz
C1 1.378 -0.617 -2.371 -0.175 3.606 -15.731
C2 1.204 -0.728 -1.230 -0.534 -2.920 18.489
C3 0.116 -0.079 -0.291 2.522 -0.994 -1.288
O4 -0.411 -1.103 0.491 -1.726 0.468 0.966
C5 -1.659 -0.787 1.138 3.971 -0.076 -2.386
C6 -2.147 -1.751 1.846 -2.910 -0.058 2.205
Cl7 -1.500 -3.306 2.171 -0.192 0.510 -0.201
C8 0.675 1.049 0.583 -6.372 2.077 -6.486
C9 0.731 2.414 0.019 -5.203 -6.494 1.177
O10 -0.402 1.932 1.022 2.302 0.702 -1.523
H11 2.258 -1.018 -2.856 -0.496 0.072 -0.556
H12 0.547 0.042 -2.889 2.055 -1.283 0.021
H13 1.954 -1.391 -0.654 -1.188 1.092 -0.450
H14 -0.570 0.186 -1.058 -1.219 1.305 -0.166
H15 -2.057 0.210 1.025 -0.011 -0.113 -0.028
H16 -3.077 -1.382 2.342 0.667 -1.307 -0.046
H17 1.263 0.801 1.273 4.792 -2.112 5.455
H18 0.390 2.523 -0.929 -0.915 0.683 -2.491
H19 1.366 2.957 0.450 4.632 4.842 3.039